Computed reaction energies (isolated molecules, 298.15 K, from a machine-learned potential, ±0.6 kcal/mol):

reaction	type	reaction enthalpy (kcal/mol)
O=C(OCO)C(O)Br + chlorine (ClCl) -> O=C(OCO)C(O)(Cl)Br + hydrogen chloride (Cl)	chlorination of a saturated carbon	-23.4
O=C(OCO)C(O)Br + water (O) -> O=C(O)C(O)Br + OCO	hydrolysis of the C(=O)-O bond	3.8
O=C(OCO)C(O)Br + methane (C) -> CC(O)Br + O=COCO	exchange of groups with methane	5.0
O=C(OCO)C(O)Br + chlorine (ClCl) -> O=C(OC(O)Cl)C(O)Br + hydrogen chloride (Cl)	chlorination of a saturated carbon	-28.8